Tautomeric equilibria (calculated, gas phase, 298.15 K, ±0.6 kcal/mol)

tautomer A: tautomer B | ΔH (A to B) (kcal/mol) | ΔG (A to B) (kcal/mol) | B at equilibrium (%)
O=CC1(Cl)CC1C=NO: O=CC1(Cl)CC1CN=O | 15.0 | 15.1 | <1
CC(=O)Oc1ccc([N+](=O)[O-])cn1: C=C(O)Oc1ccc([N+](=O)[O-])cn1 | 20.6 | 21.7 | <1
COC(=O)C1CC(N(C)C)CCC1=O: COC(=O)C1=C(O)CCC(N(C)C)C1 | -1.9 | -1.4 | 92
COC(=O)C1CC(N(C)C)CCC1=O: COC(O)=C1CC(N(C)C)CC=C1O | 29.1 | 28.9 | <1
COC(=O)C1CC(N(C)C)CCC1=O: COC(=O)C1CC(N(C)C)CC=C1O | 9.4 | 9.8 | <1
CC(=O)NCOC(=O)C(O)OC(C)=O: C=C(O)OC(O)=C(O)OCNC(C)=O | 53.6 | 53.3 | <1
CC(=O)NCOC(=O)C(O)OC(C)=O: C=C(O)NCOC(=O)C(O)OC(C)=O | 24.4 | 24.3 | <1
CC(=O)NCOC(=O)C(O)OC(C)=O: CC(=O)OC(O)=C(O)OCN=C(C)O | 44.8 | 44.5 | <1
CC(=O)NCOC(=O)C(O)OC(C)=O: C=C(O)OC(O)C(=O)OCN=C(C)O | 43.1 | 43.4 | <1
CN(C)C1CCC(S)C1=O: CN(C)C1CCC(=S)C1O | 8.3 | 8.5 | <1
CN(C)C1CCC(S)C1=O: CN(C)C1=C(O)C(S)CC1 | 5.9 | 5.3 | <1
CN(C)C1CCC(S)C1=O: CN(C)C1CCC(S)=C1O | 4.3 | 4.0 | <1
CN(C)C1CCC(S)C1=O: CN(C)C1CC=C(S)C1O | 9.5 | 9.5 | <1
O=[N+]([O-])c1ccc(O)cc1: O=C1C=CC(=[N+]([O-])O)C=C1 | 19.0 | 18.9 | <1
O=[N+]([O-])c1ccc(O)cc1: O=C1C=CC([N+](=O)[O-])=CC1 | 20.1 | 19.4 | <1
O=[N+]([O-])c1ccc(O)cc1: O=C1C=CC([N+](=O)[O-])C=C1 | 23.2 | 22.5 | <1
NC(=O)c1nnsn1: N=C(O)c1nnsn1 | 11.9 | 12.3 | <1
COCC(OC(C)=O)c1ccccc1: C=C(O)OC(COC)c1ccccc1 | 25.2 | 25.9 | <1
N=CCc1ccc([N+](=O)[O-])cc1: NC=Cc1ccc([N+](=O)[O-])cc1 | -2.6 | -2.5 | 99
COCC(=O)Nc1cccc(S)c1: COC=C(O)NC1=CC(=S)CC=C1 | 44.5 | 44.3 | <1
COCC(=O)Nc1cccc(S)c1: COCC(=O)N=C1C=CC=C(S)C1 | 33.5 | 32.8 | <1
COCC(=O)Nc1cccc(S)c1: COC=C(O)Nc1cccc(S)c1 | 25.7 | 25.5 | <1
COCC(=O)Nc1cccc(S)c1: COC=C(O)N=C1C=CCC(S)=C1 | 43.0 | 42.9 | <1
COc1ccc(C(C)=S)cc1: C=C(S)c1ccc(OC)cc1 | 4.9 | 4.6 | <1
CC(C)C(C)C[N+](=O)[O-]: CC(C)C(C)C=[N+]([O-])O | 11.5 | 11.4 | <1